Calculated conformers (gas phase, atoms numbered as in the SMILES, hydrogens last, ±0.1 kcal/mol)

CO/C(CC(N)=O)=N\CS

conformer,shape,energy above the lowest (kcal/mol)
1,C1-O2-C3-C4 -10°; O2-C3-C4-C5 -78°; C3-C4-C5-N6 -52°; C4-C5-N6-H16 8°; C3-N8-C9-S10 82°,0.00
2,C1-O2-C3-C4 -6°; O2-C3-C4-C5 -75°; C3-C4-C5-N6 -36°; C4-C5-N6-H16 2°; C3-N8-C9-S10 86°,0.63
3,C1-O2-C3-C4 -3°; O2-C3-C4-C5 -76°; C3-C4-C5-N6 -31°; C4-C5-N6-H16 -2°; C3-N8-C9-S10 86°,0.64
4,C1-O2-C3-C4 2°; O2-C3-C4-C5 -89°; C3-C4-C5-N6 -62°; C4-C5-N6-H16 174°; C3-N8-C9-S10 -80°,1.22
5,C1-O2-C3-C4 5°; O2-C3-C4-C5 -175°; C3-C4-C5-N6 -18°; C4-C5-N6-H16 13°; C3-N8-C9-S10 -80°; hydrogen bond N6-H···N8 1.94 Å,1.55

C#CCCC(=O)[C@H](O)C#CC

conformer,shape,energy above the lowest (kcal/mol)
1,C2-C3-C4-C5 -178°; C3-C4-C5-O6 4°; C4-C5-C7-O8 -172°; C5-C7-O8-H18 -11°; hydrogen bond O8-H···O6 2.00 Å,0.00
2,C2-C3-C4-C5 -68°; C3-C4-C5-O6 -31°; C4-C5-C7-O8 178°; C5-C7-O8-H18 0°; hydrogen bond O8-H···O6 1.99 Å,0.25
3,C2-C3-C4-C5 -176°; C3-C4-C5-O6 49°; C4-C5-C7-O8 -173°; C5-C7-O8-H18 -11°; hydrogen bond O8-H···O6 2.01 Å,0.49
4,C2-C3-C4-C5 70°; C3-C4-C5-O6 29°; C4-C5-C7-O8 -169°; C5-C7-O8-H18 -15°; hydrogen bond O8-H···O6 2.02 Å,0.56
5,C2-C3-C4-C5 58°; C3-C4-C5-O6 -140°; C4-C5-C7-O8 178°; C5-C7-O8-H18 -2°; hydrogen bond O8-H···O6 1.97 Å,0.58

CC(=O)ONC(=O)NC1CC1

conformer,shape,energy above the lowest (kcal/mol)
1,C1-C2-O4-N5 171°; C2-O4-N5-C6 -73°; O4-N5-C6-O7 -19°; N5-C6-N8-C9 1°; C6-N8-C9-C10 -143°,0.00
2,C1-C2-O4-N5 -177°; C2-O4-N5-C6 99°; O4-N5-C6-O7 -161°; N5-C6-N8-C9 169°; C6-N8-C9-C10 75°,0.20
3,C1-C2-O4-N5 -179°; C2-O4-N5-C6 106°; O4-N5-C6-O7 -161°; N5-C6-N8-C9 179°; C6-N8-C9-C10 -141°,0.41
4,C1-C2-O4-N5 -172°; C2-O4-N5-C6 72°; O4-N5-C6-O7 19°; N5-C6-N8-C9 22°; C6-N8-C9-C10 -78°,0.83
5,C1-C2-O4-N5 -171°; C2-O4-N5-C6 79°; O4-N5-C6-O7 3°; N5-C6-N8-C9 -173°; C6-N8-C9-C10 -148°,0.91

N#C[C@]1(NN)CCN[C@H](NO)C1

conformer,shape,energy above the lowest (kcal/mol)
1,C2-C3-N4-N5 56°; C3-N4-N5-H14 154°; N8-C9-N10-O11 50°; C9-N10-O11-H23 125°; C2 on C3 axial; N4 on C3 equatorial; N10 on C9 axial,0.00
2,C2-C3-N4-N5 -65°; C3-N4-N5-H14 147°; N8-C9-N10-O11 50°; C9-N10-O11-H23 126°; C2 on C3 axial; N4 on C3 equatorial; N10 on C9 axial,2.38
3,C2-C3-N4-N5 -60°; C3-N4-N5-H14 -157°; N8-C9-N10-O11 -175°; C9-N10-O11-H23 -125°,5.51
4,C2-C3-N4-N5 62°; C3-N4-N5-H14 35°; N8-C9-N10-O11 77°; C9-N10-O11-H23 -102°; C2 on C3 axial; N4 on C3 equatorial; N10 on C9 axial,5.95
5,C2-C3-N4-N5 63°; C3-N4-N5-H14 33°; N8-C9-N10-O11 -176°; C9-N10-O11-H23 -128°; C2 on C3 axial; N4 on C3 equatorial; N10 on C9 axial,7.33